Computed acidities of C#CCC(=C=O)C=O (isolated molecules, 298.15 K, machine-learned potential, ±1.9 kJ/mol)

| ion formed | atom | deprotonation enthalpy (kJ/mol) |
| --- | --- | --- |
| [C-]#CCC(=C=O)C=O | C | 1534.2 |